Bond lengths and angles, calculated (isolated molecules, atoms numbered as in the SMILES, hydrogens last)

**N=C(CO)OCOc1ccccc1**

bond	length (Å)
N1=C2	1.262
C2-C3	1.502
C3-O4	1.399
C2-O5	1.361
O5-C6	1.412
C6-O7	1.393
O7-C8	1.377
C8:C9	1.390
C9:C10	1.394
C10:C11	1.387
C11:C12	1.393
C12:C13	1.386
C13:C8	1.392
N1-H14	1.014
C3-H15	1.093
C3-H16	1.093
O4-H17	0.967
C6-H18	1.088
C6-H19	1.088
C9-H20	1.079
C10-H21	1.081
C11-H22	1.080
C12-H23	1.081
C13-H24	1.080

angle	value (degrees)
N1-C2-C3	120.2
N1-C2-O5	129.1
C3-C2-O5	110.6
C2-C3-O4	111.4
C2-O5-C6	116.9
O5-C6-O7	113.5
C6-O7-C8	117.8
O7-C8-C9	124.0
O7-C8-C13	115.2
C9-C8-C13	120.8
C8-C9-C10	118.9
C9-C10-C11	120.9
C10-C11-C12	119.4
C11-C12-C13	120.4

**N=C(COC(F)(F)F)OCCCl**

bond	length (Å)
N1=C2	1.262
C2-C3	1.504
C3-O4	1.426
O4-C5	1.342
C5-F6	1.335
C5-F7	1.318
C5-F8	1.336
C2-O9	1.343
O9-C10	1.428
C10-C11	1.508
C11-Cl12	1.783
N1-H13	1.015
C3-H14	1.089
C3-H15	1.089
C10-H16	1.086
C10-H17	1.090
C11-H18	1.084
C11-H19	1.087

angle	value (degrees)
N1-C2-C3	128.3
N1-C2-O9	123.5
C3-C2-O9	108.2
C2-C3-O4	107.5
C3-O4-C5	114.9
O4-C5-F6	112.3
O4-C5-F7	108.1
O4-C5-F8	112.3
F6-C5-F7	108.6
F6-C5-F8	106.8
F7-C5-F8	108.6
C2-O9-C10	116.3
O9-C10-C11	112.3
C10-C11-Cl12	111.4